Bond dissociation enthalpy by substituent, computed (gas phase, 298.15 K, ±0.02 eV)

substituent: molecule | product | bond dissociation enthalpy (eV)
- cyclopropyl: O=C(C[N+](=O)[O-])Nc1cccc(C2CC2)c1 | O=[C]Nc1cccc(C2CC2)c1 + [CH2][N+](=O)[O-] | 3.670
- fluoro: O=C(C[N+](=O)[O-])Nc1cccc(F)c1 | O=[C]Nc1cccc(F)c1 + [CH2][N+](=O)[O-] | 3.677
- acetamido: CC(=O)Nc1cccc(NC(=O)C[N+](=O)[O-])c1 | CC(=O)Nc1cccc(N[C]=O)c1 + [CH2][N+](=O)[O-] | 3.679
- acetyl: CC(=O)c1cccc(NC(=O)C[N+](=O)[O-])c1 | CC(=O)c1cccc(N[C]=O)c1 + [CH2][N+](=O)[O-] | 3.679
- formyl: O=Cc1cccc(NC(=O)C[N+](=O)[O-])c1 | O=[C]Nc1cccc(C=O)c1 + [CH2][N+](=O)[O-] | 3.680
- aminomethyl: NCc1cccc(NC(=O)C[N+](=O)[O-])c1 | NCc1cccc(N[C]=O)c1 + [CH2][N+](=O)[O-] | 3.680
- carboxy: O=C(C[N+](=O)[O-])Nc1cccc(C(=O)O)c1 | O=[C]Nc1cccc(C(=O)O)c1 + [CH2][N+](=O)[O-] | 3.680
- methoxycarbonyl: COC(=O)c1cccc(NC(=O)C[N+](=O)[O-])c1 | COC(=O)c1cccc(N[C]=O)c1 + [CH2][N+](=O)[O-] | 3.680
- hydroxymethyl: O=C(C[N+](=O)[O-])Nc1cccc(CO)c1 | O=[C]Nc1cccc(CO)c1 + [CH2][N+](=O)[O-] | 3.681
- amino: Nc1cccc(NC(=O)C[N+](=O)[O-])c1 | Nc1cccc(N[C]=O)c1 + [CH2][N+](=O)[O-] | 3.685
- ethyl: CCc1cccc(NC(=O)C[N+](=O)[O-])c1 | CCc1cccc(N[C]=O)c1 + [CH2][N+](=O)[O-] | 3.685
- ethynyl: C#Cc1cccc(NC(=O)C[N+](=O)[O-])c1 | C#Cc1cccc(N[C]=O)c1 + [CH2][N+](=O)[O-] | 3.685
- tert-butyl: CC(C)(C)c1cccc(NC(=O)C[N+](=O)[O-])c1 | CC(C)(C)c1cccc(N[C]=O)c1 + [CH2][N+](=O)[O-] | 3.686
- H: O=C(C[N+](=O)[O-])Nc1ccccc1 | O=[C]Nc1ccccc1 + [CH2][N+](=O)[O-] | 3.686
- methylsulfonyl: CS(=O)(=O)c1cccc(NC(=O)C[N+](=O)[O-])c1 | CS(=O)(=O)c1cccc(N[C]=O)c1 + [CH2][N+](=O)[O-] | 3.687
- methylthio: CSc1cccc(NC(=O)C[N+](=O)[O-])c1 | CSc1cccc(N[C]=O)c1 + [CH2][N+](=O)[O-] | 3.687
- chloro: O=C(C[N+](=O)[O-])Nc1cccc(Cl)c1 | O=[C]Nc1cccc(Cl)c1 + [CH2][N+](=O)[O-] | 3.688
- cyano: N#Cc1cccc(NC(=O)C[N+](=O)[O-])c1 | N#Cc1cccc(N[C]=O)c1 + [CH2][N+](=O)[O-] | 3.688
- mercapto: O=C(C[N+](=O)[O-])Nc1cccc(S)c1 | O=[C]Nc1cccc(S)c1 + [CH2][N+](=O)[O-] | 3.691
- acetoxy: CC(=O)Oc1cccc(NC(=O)C[N+](=O)[O-])c1 | CC(=O)Oc1cccc(N[C]=O)c1 + [CH2][N+](=O)[O-] | 3.691

- cyclopropyl: CS(=O)(=O)c1ccccc1C1CC1 | CS(=O)(=O)c1ccc[c]c1C1CC1 + [H] | 4.837
- isopropyl: CC(C)c1ccccc1S(C)(=O)=O | CC(C)c1[c]cccc1S(C)(=O)=O + [H] | 4.845
- dimethylamino: CN(C)c1ccccc1S(C)(=O)=O | CN(C)c1[c]cccc1S(C)(=O)=O + [H] | 4.870
- benzyl: CS(=O)(=O)c1ccccc1Cc1ccccc1 | CS(=O)(=O)c1ccc[c]c1Cc1ccccc1 + [H] | 4.885
- methoxy: COc1ccccc1S(C)(=O)=O | COc1[c]cccc1S(C)(=O)=O + [H] | 4.887
- aminomethyl: CS(=O)(=O)c1ccccc1CN | CS(=O)(=O)c1ccc[c]c1CN + [H] | 4.888
- ethyl: CCc1ccccc1S(C)(=O)=O | CCc1[c]cccc1S(C)(=O)=O + [H] | 4.889
- vinyl: C=Cc1ccccc1S(C)(=O)=O | C=Cc1[c]cccc1S(C)(=O)=O + [H] | 4.892
- hydroxymethyl: CS(=O)(=O)c1ccccc1CO | CS(=O)(=O)c1ccc[c]c1CO + [H] | 4.907
- phenyl: CS(=O)(=O)c1ccccc1-c1ccccc1 | CS(=O)(=O)c1ccc[c]c1-c1ccccc1 + [H] | 4.912
- carbamoyl: CS(=O)(=O)c1ccccc1C(N)=O | CS(=O)(=O)c1ccc[c]c1C(N)=O + [H] | 4.920
- amino: CS(=O)(=O)c1ccccc1N | CS(=O)(=O)c1ccc[c]c1N + [H] | 4.921
- carboxy: CS(=O)(=O)c1ccccc1C(=O)O | CS(=O)(=O)c1ccc[c]c1C(=O)O + [H] | 4.943
- ethynyl: C#Cc1ccccc1S(C)(=O)=O | C#Cc1[c]cccc1S(C)(=O)=O + [H] | 4.957
- chloro: CS(=O)(=O)c1ccccc1Cl | CS(=O)(=O)c1ccc[c]c1Cl + [H] | 4.970
- cyano: CS(=O)(=O)c1ccccc1C#N | CS(=O)(=O)c1ccc[c]c1C#N + [H] | 4.980
- acetoxy: CC(=O)Oc1ccccc1S(C)(=O)=O | CC(=O)Oc1[c]cccc1S(C)(=O)=O + [H] | 4.986
- hydroxy: CS(=O)(=O)c1ccccc1O | CS(=O)(=O)c1ccc[c]c1O + [H] | 4.993
- fluoro: CS(=O)(=O)c1ccccc1F | CS(=O)(=O)c1ccc[c]c1F + [H] | 5.011
- nitro: CS(=O)(=O)c1ccccc1[N+](=O)[O-] | CS(=O)(=O)c1ccc[c]c1[N+](=O)[O-] + [H] | 5.014

- fluoro: O=C(O)COC(=O)NCF | O=[C]OCC(=O)O + [NH]CF | 4.458
- carbamoyl: NC(=O)CNC(=O)OCC(=O)O | [NH]CC(N)=O + O=[C]OCC(=O)O | 4.459
- nitro: O=C(O)COC(=O)NC[N+](=O)[O-] | O=[C]OCC(=O)O + [NH]C[N+](=O)[O-] | 4.467
- cyano: N#CCNC(=O)OCC(=O)O | N#CC[NH] + O=[C]OCC(=O)O | 4.476
- chloro: O=C(O)COC(=O)NCCl | O=[C]OCC(=O)O + [NH]CCl | 4.480
- H: CNC(=O)OCC(=O)O | C[NH] + O=[C]OCC(=O)O | 4.489
- carboxy: O=C(O)CNC(=O)OCC(=O)O | [NH]CC(=O)O + O=[C]OCC(=O)O | 4.491
- amino: NCNC(=O)OCC(=O)O | [NH]CN + O=[C]OCC(=O)O | 4.515
- cyclopropyl: O=C(O)COC(=O)NCC1CC1 | O=[C]OCC(=O)O + [NH]CC1CC1 | 4.515
- formyl: O=CCNC(=O)OCC(=O)O | [NH]CC=O + O=[C]OCC(=O)O | 4.520
- trifluoromethyl: O=C(O)COC(=O)NCC(F)(F)F | O=[C]OCC(=O)O + [NH]CC(F)(F)F | 4.521
- aminomethyl: NCCNC(=O)OCC(=O)O | [NH]CCN + O=[C]OCC(=O)O | 4.539
- hydroxymethyl: O=C(O)COC(=O)NCCO | O=[C]OCC(=O)O + [NH]CCO | 4.543
- hydroxy: O=C(O)COC(=O)NCO | O=[C]OCC(=O)O + [NH]CO | 4.548
- benzyl: O=C(O)COC(=O)NCCc1ccccc1 | O=[C]OCC(=O)O + [NH]CCc1ccccc1 | 4.549
- phenyl: O=C(O)COC(=O)NCc1ccccc1 | O=[C]OCC(=O)O + [NH]Cc1ccccc1 | 4.553
- methoxy: COCNC(=O)OCC(=O)O | COC[NH] + O=[C]OCC(=O)O | 4.573
- acetoxy: CC(=O)OCNC(=O)OCC(=O)O | CC(=O)OC[NH] + O=[C]OCC(=O)O | 4.595
- methylsulfonyl: CS(=O)(=O)CNC(=O)OCC(=O)O | CS(=O)(=O)C[NH] + O=[C]OCC(=O)O | 4.609
- acetamido: CC(=O)NCNC(=O)OCC(=O)O | CC(=O)NC[NH] + O=[C]OCC(=O)O | 4.632